**Calculated tautomeric equilibria (gas phase, 298.15 K, ±0.018 to 0.04 eV)**

| tautomer A | tautomer B | ΔH (A to B) (eV) | ΔG (A to B) (eV) |
| --- | --- | --- | --- |
| CC(=O)Oc1cc(C(F)(F)F)n[nH]1 | CC(=O)Oc1cc(C(F)(F)F)[nH]n1 | 0.036 | 0.029 |
| C=C(O)Oc1cc(C(F)(F)F)[nH]n1 | CC(=O)Oc1cc(C(F)(F)F)[nH]n1 | -1.038 | -1.077 |
| C=C(O)Oc1cc(C(F)(F)F)n[nH]1 | CC(=O)Oc1cc(C(F)(F)F)[nH]n1 | -1.174 | -1.193 |
| CCN1CCC(C2CC2)C=C1O | CCN1CCC(C2CC2)CC1=O | -1.049 | -1.059 |
| CSC1CC=C(O)C(c2ccccc2)C1 | CSC1CCC(=O)C(c2ccccc2)C1 | -0.358 | -0.358 |
| CSC1CCC(O)=C(c2ccccc2)C1 | CSC1CCC(=O)C(c2ccccc2)C1 | -0.220 | -0.212 |
| CN(CS)C(=O)C=CO | CN(CS)C(=O)CC=O | 0.157 | 0.128 |
| CN(CS)C(O)=CC=O | CN(CS)C(=O)CC=O | -0.035 | -0.082 |
| CN=C(CCc1ccccc1)N=C(C)O | CN=C(CCc1ccccc1)NC(C)=O | -0.141 | -0.188 |
| C=C(O)NC(CCc1ccccc1)=NC | CN=C(CCc1ccccc1)NC(C)=O | -0.778 | -0.820 |
| C=C(O)N=C(CCc1ccccc1)NC | CN=C(CCc1ccccc1)NC(C)=O | -0.784 | -0.827 |
| CNC(CCc1ccccc1)=NC(C)=O | CN=C(CCc1ccccc1)NC(C)=O | 0.041 | 0.027 |
| C=C(O)CC=NOC(=O)Cc1cccs1 | CC(=O)CC=NOC(=O)Cc1cccs1 | -0.529 | -0.525 |
| C=C(O)CC=NOC(O)=Cc1cccs1 | CC(=O)CC=NOC(=O)Cc1cccs1 | -1.210 | -1.204 |
| C=C(O)C=CNOC(O)=Cc1cccs1 | CC(=O)CC=NOC(=O)Cc1cccs1 | -1.698 | -1.711 |
| C=C(O)C=CNOC(=O)Cc1cccs1 | CC(=O)CC=NOC(=O)Cc1cccs1 | -0.793 | -0.804 |
| NC(S)=CCc1ccccc1 | NC(=S)CCc1ccccc1 | -0.675 | -0.654 |
| N=C(S)CCc1ccccc1 | NC(=S)CCc1ccccc1 | -0.436 | -0.426 |
| C#CCC(C=CO)CCCl | C#CCC(CC=O)CCCl | -0.268 | -0.308 |
| Cc1cccc(C(=O)C=C(O)O)c1 | Cc1cccc(C(=O)CC(=O)O)c1 | -0.188 | -0.220 |
| Cc1cccc(C(O)=CC(=O)O)c1 | Cc1cccc(C(=O)CC(=O)O)c1 | 0.095 | 0.063 |
| N=C(O)c1ccc(OCc2ccccc2)cc1N(N)B(O)O | NC(=O)c1ccc(OCc2ccccc2)cc1N(N)B(O)O | -0.516 | -0.548 |
| N=C(O)c1cccc(C=CCC2CC2)c1 | NC(=O)c1cccc(C=CCC2CC2)c1 | -0.494 | -0.508 |